Relaxed molecules, calculated positions (Å). Atoms in the order of the SMILES, hydrogens last

CC(=O)NCC(=O)[C@@H]1CO1:

| atom | x (Å) | y (Å) | z (Å) |
| --- | --- | --- | --- |
| C1 | 0.451 | 2.389 | -1.974 |
| C2 | -0.101 | 1.289 | -1.109 |
| O3 | -0.604 | 0.280 | -1.572 |
| N4 | -0.031 | 1.492 | 0.239 |
| C5 | -0.352 | 0.382 | 1.096 |
| C6 | 0.712 | -0.708 | 1.023 |
| O7 | 1.875 | -0.446 | 0.822 |
| C8 | 0.271 | -2.119 | 1.212 |
| C9 | -0.797 | -2.627 | 0.341 |
| O10 | -1.053 | -2.314 | 1.709 |
| H11 | 1.269 | 1.981 | -2.565 |
| H12 | -0.327 | 2.717 | -2.660 |
| H13 | 0.810 | 3.240 | -1.401 |
| H14 | 0.625 | 2.175 | 0.573 |
| H15 | -0.408 | 0.720 | 2.131 |
| H16 | -1.326 | -0.018 | 0.830 |
| H17 | 1.027 | -2.799 | 1.583 |
| H18 | -1.238 | -1.954 | -0.385 |
| H19 | -0.803 | -3.682 | 0.107 |

Bonds of each atom but hydrogen, with their lengths:
C1: C2 1.504, H11 1.089, H12 1.088, H13 1.087
C2: C1 1.504, O3 1.219, N4 1.365
O3: C2 1.219
N4: C2 1.365, C5 1.439, H14 1.004
C5: N4 1.439, C6 1.525, H15 1.090, H16 1.086
C6: C5 1.525, O7 1.209, C8 1.490
O7: C6 1.209
C8: C6 1.490, C9 1.469, O10 1.428, H17 1.082
C9: C8 1.469, O10 1.427, H18 1.084, H19 1.081
O10: C8 1.428, C9 1.427

Angles: C1–C2–O3 123°, C1–C2–N4 116°, O3–C2–N4 121°, C2–N4–C5 118°, N4–C5–C6 112°, C5–C6–O7 122°, C5–C6–C8 118°, O7–C6–C8 121°, C6–C8–C9 118°, C6–C8–O10 117°, C9–C8–O10 59°, C8–C9–O10 59°, C8–O10–C9 62°

CC(=O)[C@@H]1CCC[C@H](OO)C1:

| atom | x (Å) | y (Å) | z (Å) |
| --- | --- | --- | --- |
| C1 | -1.504 | 2.741 | -0.468 |
| C2 | -1.882 | 1.283 | -0.348 |
| O3 | -3.024 | 0.949 | -0.121 |
| C4 | -0.768 | 0.264 | -0.506 |
| C5 | -1.280 | -1.166 | -0.419 |
| C6 | -0.139 | -2.165 | -0.573 |
| C7 | 0.960 | -1.920 | 0.457 |
| C8 | 1.464 | -0.493 | 0.348 |
| O9 | 2.451 | -0.361 | 1.363 |
| O10 | 3.054 | 0.953 | 1.191 |
| C11 | 0.338 | 0.512 | 0.529 |
| H12 | -0.732 | 2.894 | -1.220 |
| H13 | -2.389 | 3.323 | -0.705 |
| H14 | -1.105 | 3.085 | 0.486 |
| H15 | -0.335 | 0.433 | -1.501 |
| H16 | -2.046 | -1.333 | -1.174 |
| H17 | -1.767 | -1.305 | 0.550 |
| H18 | 0.284 | -2.081 | -1.579 |
| H19 | -0.514 | -3.183 | -0.476 |
| H20 | 1.790 | -2.612 | 0.317 |
| H21 | 0.567 | -2.074 | 1.464 |
| H22 | 1.941 | -0.341 | -0.627 |
| H23 | 3.965 | 0.687 | 1.026 |
| H24 | 0.739 | 1.520 | 0.449 |
| H25 | -0.070 | 0.391 | 1.536 |

Bonds of each atom but hydrogen, with their lengths:
C1: C2 1.511, H12 1.089, H13 1.085, H14 1.090
C2: C1 1.511, O3 1.211, C4 1.518
O3: C2 1.211
C4: C2 1.518, C5 1.521, C11 1.535, H15 1.098
C5: C4 1.521, C6 1.524, H16 1.088, H17 1.093
C6: C5 1.524, C7 1.526, H18 1.095, H19 1.089
C7: C6 1.526, C8 1.517, H20 1.090, H21 1.092
C8: C7 1.517, O9 1.422, C11 1.520, H22 1.096
O9: C8 1.422, O10 1.456
O10: O9 1.456, H23 0.963
C11: C4 1.535, C8 1.520, H24 1.088, H25 1.093

Angles: C1–C2–O3 121°, C1–C2–C4 117°, O3–C2–C4 122°, C2–C4–C5 112°, C2–C4–C11 110°, C5–C4–C11 111°, C4–C5–C6 111°, C5–C6–C7 111°, C6–C7–C8 110°, C7–C8–O9 105°, C7–C8–C11 112°, O9–C8–C11 112°, C8–O9–O10 107°, C4–C11–C8 110°